**Calculated isomers (isolated molecules, 298.15 K, ±0.8 kJ/mol)**

**C11H15N**

isomer: ΔH relative to the lowest isomer listed (kJ/mol)
Cc1ccc(/C=C/CCN)cc1: 0.0
Cc1ccc(/C=C\CCN)cc1: 6.4

**C5H8F3NO**

COCC/N=C/C(F)(F)F: 0.0
COCC/N=C\C(F)(F)F: 16.3

**C7H14O2**

OC[C@H]1CCC[C@@H](O)C1: 0.0
OC[C@H]1CCC[C@H](O)C1: 2.1